**Effects of one substituent (computed, isolated molecules, 298.15 K, from a machine-learned potential, ±2 kJ/mol)**

Bond dissociation enthalpy

substituent	molecule	product	bond dissociation enthalpy (kJ/mol)
acetoxy	CC(=O)OCC(Br)CO	CC(=O)OCC(Br)C[O] + [H]	454
fluoro	OCC(Br)CF	[O]CC(Br)CF + [H]	448
dimethylamino	CN(C)CC(Br)CO	CN(C)CC(Br)C[O] + [H]	453
methoxy	COCC(Br)CO	COCC(Br)C[O] + [H]	447
cyano	N#CCC(Br)CO	N#CCC(Br)C[O] + [H]	447

substituent	molecule	product	bond dissociation enthalpy (kJ/mol)
vinyl	C=Cc1cc2ccc(C)cc2o1	C=Cc1[c]c2ccc(C)cc2o1 + [H]	503
cyclopropyl	Cc1ccc2cc(C3CC3)oc2c1	Cc1ccc2[c]c(C3CC3)oc2c1 + [H]	501
ethyl	CCc1cc2ccc(C)cc2o1	CCc1[c]c2ccc(C)cc2o1 + [H]	501
dimethylamino	Cc1ccc2cc(N(C)C)oc2c1	Cc1ccc2[c]c(N(C)C)oc2c1 + [H]	504
H	Cc1ccc2ccoc2c1	Cc1ccc2[c]coc2c1 + [H]	502

Proton affinity

substituent	molecule	product	proton affinity (kJ/mol)
bromo	[SiH3]c1cc(Br)no1	[SiH3]c1cc(Br)[nH+]o1	850
methoxy	COc1cc([SiH3])on1	COc1cc([SiH3])o[nH+]1	884
2-hydroxyethyl	OCCc1cc([SiH3])on1	OCCc1cc([SiH3])o[nH+]1	911
fluoro	Fc1cc([SiH3])on1	Fc1cc([SiH3])o[nH+]1	832
silyl	[SiH3]c1cc([SiH3])on1	[SiH3]c1cc([SiH3])o[nH+]1	880